One bond to hydrogen stretched or pressed, calculated positions (Å) and forces (kcal/mol/Å, ±0.2). Atoms in the order of the SMILES, hydrogens last

molecule,bond,relaxed length (Å),length (Å),"force on H, away from its neighbour (kcal/mol/Å)",energy above the relaxed shape (kcal/mol)
CC(=O)O[C@H](C=O)/C=C\Oc1ccccc1,C15–H27,1.081,0.951,155.6,8.9
COc1ccc(/N=C/C=C\CCO)cc1,C1–H18,1.085,0.955,149.4,8.5
CN(C[S@](C)=O)C(=O)Cc1ccc([N+](=O)[O-])cc1,C11–H29,1.081,0.995,89.6,3.6
N#Cc1ccc(/C=C\[C@H](N)C=O)cc1,C11–H22,1.104,1.215,-54.8,3.4

## CC(=O)O[C@H](C=O)/C=C\Oc1ccccc1

{"atoms": ["C", "C", "O", "O", "C", "C", "O", "C", "C", "O", "C", "C", "C", "C", "C", "C", "H", "H", "H", "H", "H", "H", "H", "H", "H", "H", "H", "H"],
 "positions": [[4.58, 2.378, 0.421], [3.584, 1.291, 0.671], [3.474, 0.646, 1.679], [2.788, 1.112, -0.412], [1.902, 0.007, -0.314], [2.668, -1.303, -0.436], [3.841, -1.373, -0.686], [0.917, 0.106, -1.434], [-0.344, -0.305, -1.329], [-0.803, -0.884, -0.182], [-2.15, -0.77, 0.084], [-2.9, 0.325, -0.325], [-4.252, 0.377, 0.002], [-4.841, -0.641, 0.739], [-4.069, -1.724, 1.155], [-2.723, -1.794, 0.829], [5.109, 2.6, 1.34], [5.282, 2.039, -0.338], [4.08, 3.266, 0.041], [1.391, 0.002, 0.65], [2.038, -2.199, -0.305], [1.272, 0.475, -2.384], [-1.053, -0.251, -2.146], [-2.435, 1.133, -0.871], [-4.84, 1.227, -0.315], [-5.89, -0.593, 0.993], [-4.465, -2.423, 1.664], [-2.108, -2.627, 1.137]],
 "forces": [[-0.6, 0.4, 0.1], [-0.3, -0.3, -0.8], [-0.1, 0.0, 0.3], [0.3, 0.4, 0.4], [-0.4, -0.1, 0.0], [-1.3, 0.4, 0.3], [1.3, -0.2, -0.4], [0.3, -0.2, 0.6], [-0.3, 0.4, -0.8], [0.4, 0.0, 0.1], [-0.7, -0.4, 0.5], [0.6, -0.1, -0.2], [-0.9, 0.6, -0.1], [1.8, 0.9, -1.1], [62.5, 111.5, -80.6], [0.6, 2.2, -1.7], [0.2, 0.1, 0.3], [0.3, -0.2, -0.3], [0.2, -0.2, 0.0], [0.1, -0.2, -0.1], [0.0, -0.1, 0.0], [0.1, 0.1, -0.3], [0.3, -0.1, 0.3], [-0.1, 0.0, 0.1], [0.2, 0.0, 0.0], [0.2, -0.1, 0.0], [-64.7, -114.5, 83.1], [-0.1, -0.1, 0.1]]}

## COc1ccc(/N=C/C=C\CCO)cc1

{"atoms": ["C", "O", "C", "C", "C", "C", "N", "C", "C", "C", "C", "C", "O", "C", "C", "H", "H", "H", "H", "H", "H", "H", "H", "H", "H", "H", "H", "H", "H", "H"],
 "positions": [[-1.246, -2.608, 4.581], [-1.476, -2.981, 3.236], [-1.146, -2.072, 2.282], [-1.338, -2.484, 0.96], [-1.031, -1.634, -0.086], [-0.524, -0.354, 0.166], [-0.171, 0.556, -0.853], [-0.866, 0.59, -1.93], [-0.541, 1.453, -3.063], [0.684, 1.86, -3.431], [1.985, 1.511, -2.785], [2.48, 2.587, -1.816], [1.581, 2.826, -0.759], [-0.305, 0.035, 1.483], [-0.626, -0.808, 2.542], [-0.189, -2.402, 4.757], [-1.836, -1.732, 4.855], [-1.519, -3.354, 5.111], [-1.713, -3.481, 0.779], [-1.152, -1.977, -1.104], [-1.77, -0.018, -2.026], [-1.387, 1.748, -3.67], [0.741, 2.509, -4.299], [1.898, 0.569, -2.243], [2.745, 1.386, -3.559], [3.455, 2.274, -1.43], [2.622, 3.529, -2.348], [1.03, 2.033, -0.653], [0.112, 1.014, 1.673], [-0.457, -0.47, 3.553]],
 "forces": [[41.0, 112.5, -78.3], [0.5, 1.5, -1.6], [-0.4, -1.2, -1.1], [0.0, -0.2, 0.7], [0.0, 0.0, -0.1], [0.5, 0.6, -0.3], [-0.6, -0.2, 0.1], [0.5, 0.2, 0.3], [-0.3, -0.5, 0.6], [0.6, 0.7, -0.5], [-0.4, -0.4, 0.1], [-0.5, -0.4, 0.0], [-0.1, 0.1, 0.3], [-0.1, -0.2, -0.9], [0.1, 0.4, 1.2], [0.3, 1.8, -1.0], [0.9, 1.7, -1.1], [-42.8, -117.0, 82.5], [-0.1, 0.2, 0.0], [-0.1, 0.0, -0.1], [0.0, -0.1, 0.0], [-0.2, 0.1, -0.2], [0.0, -0.3, 0.4], [0.1, 0.3, -0.1], [0.2, 0.0, -0.1], [0.4, 0.0, 0.1], [0.1, 0.4, -0.3], [0.1, 0.0, -0.1], [0.2, 0.3, 0.1], [0.0, -0.2, -0.4]]}

## CN(C[S@](C)=O)C(=O)Cc1ccc([N+](=O)[O-])cc1

{"atoms": ["C", "N", "C", "S", "C", "O", "C", "O", "C", "C", "C", "C", "C", "N", "O", "O", "C", "C", "H", "H", "H", "H", "H", "H", "H", "H", "H", "H", "H", "H", "H", "H"],
 "positions": [[-0.477, 1.666, 1.928], [0.645, 1.875, 1.019], [1.927, 2.182, 1.587], [2.832, 0.735, 2.24], [2.817, -0.233, 0.734], [1.916, 0.053, 3.19], [0.528, 1.894, -0.339], [1.489, 2.065, -1.076], [-0.853, 1.647, -0.92], [-1.107, 0.167, -1.087], [-2.265, -0.422, -0.581], [-2.5, -1.782, -0.734], [-1.554, -2.542, -1.401], [-1.79, -3.981, -1.565], [-2.832, -4.439, -1.122], [-0.928, -4.633, -2.136], [-0.392, -1.989, -1.919], [-0.176, -0.629, -1.76], [-0.075, 1.374, 2.892], [-1.104, 0.851, 1.581], [-1.078, 2.572, 2.034], [2.56, 2.648, 0.834], [1.81, 2.84, 2.449], [3.3, 0.327, -0.066], [3.359, -1.149, 0.953], [1.783, -0.461, 0.48], [-1.638, 2.095, -0.315], [-0.851, 2.132, -1.894], [-2.935, 0.138, -0.104], [-3.39, -2.253, -0.35], [0.314, -2.62, -2.435], [0.721, -0.173, -2.156]],
 "forces": [[0.0, 0.6, 0.1], [0.1, 0.0, -0.6], [0.3, 0.2, 0.2], [-0.3, 0.3, 0.1], [0.1, -0.1, -0.5], [0.2, -0.1, 0.0], [-0.3, 0.0, -0.3], [0.0, 0.0, 0.4], [-0.6, -0.1, 0.3], [1.1, -1.7, -0.7], [58.1, -48.2, -41.1], [1.9, -0.8, -1.4], [-0.7, -0.1, 0.5], [0.2, -0.4, -0.2], [0.2, 0.3, 0.0], [-0.2, 0.1, 0.0], [-0.2, -0.5, -0.2], [0.1, 0.7, 0.1], [0.0, -0.2, 0.4], [-0.2, -0.4, -0.2], [0.0, 0.0, -0.1], [-0.2, -0.1, 0.2], [0.1, -0.3, -0.2], [-0.2, -0.3, 0.3], [-0.1, 0.0, 0.0], [0.3, 0.2, 0.0], [0.2, -0.1, 0.0], [0.1, 0.1, -0.1], [-60.3, 50.5, 42.9], [-0.2, 0.0, 0.2], [0.2, 0.0, 0.0], [0.4, 0.0, -0.2]]}

## N#Cc1ccc(/C=C\[C@H](N)C=O)cc1

{"atoms": ["N", "C", "C", "C", "C", "C", "C", "C", "C", "N", "C", "O", "C", "C", "H", "H", "H", "H", "H", "H", "H", "H", "H", "H"],
 "positions": [[0.994, 5.548, -0.501], [0.925, 4.394, -0.568], [0.836, 2.965, -0.655], [0.736, 2.199, 0.507], [0.649, 0.817, 0.422], [0.654, 0.182, -0.825], [0.566, -1.277, -0.969], [-0.137, -2.128, -0.209], [-1.013, -1.758, 0.956], [-0.292, -1.831, 2.217], [-2.266, -2.615, 0.924], [-2.656, -3.263, 1.864], [0.781, 0.962, -1.981], [0.864, 2.342, -1.905], [0.737, 2.688, 1.47], [0.604, 0.225, 1.327], [1.119, -1.695, -1.803], [-0.078, -3.185, -0.447], [-1.371, -0.732, 0.803], [-0.95, -2.061, 2.956], [0.367, -2.598, 2.187], [-2.885, -2.593, -0.121], [0.806, 0.478, -2.947], [0.952, 2.94, -2.8]],
 "forces": [[0.0, -0.9, 0.0], [0.0, 1.2, 0.0], [0.1, -0.1, -0.5], [-0.1, -0.4, 0.5], [0.1, 0.4, 0.2], [0.1, 0.8, -0.4], [0.1, -0.8, -0.3], [-0.2, 0.0, 0.1], [0.0, 1.0, -3.0], [-1.4, -0.5, 0.7], [-29.1, -4.2, -36.2], [1.3, 4.2, -8.1], [0.1, -0.1, 0.6], [-0.1, 0.2, -0.3], [0.0, -0.1, -0.2], [0.0, 0.0, -0.1], [-0.3, 0.2, 0.3], [-0.1, 0.1, 0.0], [-0.1, -0.4, 0.1], [0.7, 0.4, -0.3], [0.4, -0.2, -0.1], [28.6, -0.5, 46.7], [0.1, -0.1, -0.3], [0.0, -0.2, 0.4]]}